## Effects of one substituent, computed (gas phase, 298.15 K, ±3 kJ/mol)

### Bond dissociation enthalpy

| substituent | molecule | product | bond dissociation enthalpy (kJ/mol) |
| --- | --- | --- | --- |
| isopropyl | CC(C)c1cnccc1Cc1ccccc1 | CC(C)c1cn[c]cc1Cc1ccccc1 + [H] | 450 |
| amino | Nc1cnccc1Cc1ccccc1 | Nc1cn[c]cc1Cc1ccccc1 + [H] | 453 |
| mercapto | Sc1cnccc1Cc1ccccc1 | Sc1cn[c]cc1Cc1ccccc1 + [H] | 451 |
| carbamoyl | NC(=O)c1cnccc1Cc1ccccc1 | NC(=O)c1cn[c]cc1Cc1ccccc1 + [H] | 449 |
| acetyl | CC(=O)c1cnccc1Cc1ccccc1 | CC(=O)c1cn[c]cc1Cc1ccccc1 + [H] | 450 |
| cyano | N#Cc1cnccc1Cc1ccccc1 | N#Cc1cn[c]cc1Cc1ccccc1 + [H] | 451 |
| chloro | Clc1cnccc1Cc1ccccc1 | Clc1cn[c]cc1Cc1ccccc1 + [H] | 453 |
| ethynyl | C#Cc1cnccc1Cc1ccccc1 | C#Cc1cn[c]cc1Cc1ccccc1 + [H] | 450 |
| methoxy | COc1cnccc1Cc1ccccc1 | COc1cn[c]cc1Cc1ccccc1 + [H] | 452 |
| hydroxy | Oc1cnccc1Cc1ccccc1 | Oc1cn[c]cc1Cc1ccccc1 + [H] | 453 |
| carboxy | O=C(O)c1cnccc1Cc1ccccc1 | O=C(O)c1cn[c]cc1Cc1ccccc1 + [H] | 450 |
| methylsulfonyl | CS(=O)(=O)c1cnccc1Cc1ccccc1 | CS(=O)(=O)c1cn[c]cc1Cc1ccccc1 + [H] | 450 |
| trifluoromethyl | FC(F)(F)c1cnccc1Cc1ccccc1 | FC(F)(F)c1cn[c]cc1Cc1ccccc1 + [H] | 451 |
| nitro | O=[N+]([O-])c1cnccc1Cc1ccccc1 | O=[N+]([O-])c1cn[c]cc1Cc1ccccc1 + [H] | 453 |
| H | c1ccc(Cc2ccncc2)cc1 | [c]1cc(Cc2ccccc2)ccn1 + [H] | 448 |
| methyl | Cc1cnccc1Cc1ccccc1 | Cc1cn[c]cc1Cc1ccccc1 + [H] | 449 |
| hydroxymethyl | OCc1cnccc1Cc1ccccc1 | OCc1cn[c]cc1Cc1ccccc1 + [H] | 449 |
| bromo | Brc1cnccc1Cc1ccccc1 | Brc1cn[c]cc1Cc1ccccc1 + [H] | 452 |
| fluoro | Fc1cnccc1Cc1ccccc1 | Fc1cn[c]cc1Cc1ccccc1 + [H] | 451 |
| aminomethyl | NCc1cnccc1Cc1ccccc1 | NCc1cn[c]cc1Cc1ccccc1 + [H] | 449 |

| substituent | molecule | product | bond dissociation enthalpy (kJ/mol) |
| --- | --- | --- | --- |
| carboxy | N#CCC(N)CC(=O)O | N#CC[CH]CC(=O)O + [NH2] | 371 |
| hydroxy | N#CCC(N)CO | N#CC[CH]CO + [NH2] | 378 |
| tert-butyl | CC(C)(C)CC(N)CC#N | CC(C)(C)C[CH]CC#N + [NH2] | 360 |
| chloro | N#CCC(N)CCl | N#CC[CH]CCl + [NH2] | 366 |
| carbamoyl | N#CCC(N)CC(N)=O | N#CC[CH]CC(N)=O + [NH2] | 372 |
| cyclopropyl | N#CCC(N)CC1CC1 | N#CC[CH]CC1CC1 + [NH2] | 368 |
| mercapto | N#CCC(N)CS | N#CC[CH]CS + [NH2] | 365 |
| amino | N#CCC(N)CN | N#CC[CH]CN + [NH2] | 373 |
| ethyl | CCCC(N)CC#N | CCC[CH]CC#N + [NH2] | 367 |
| aminomethyl | N#CCC(N)CCN | N#CC[CH]CCN + [NH2] | 365 |
| methylsulfonyl | CS(=O)(=O)CC(N)CC#N | CS(=O)(=O)C[CH]CC#N + [NH2] | 361 |
| H | CC(N)CC#N | C[CH]CC#N + [NH2] | 369 |
| vinyl | C=CCC(N)CC#N | C=CC[CH]CC#N + [NH2] | 370 |
| fluoro | N#CCC(N)CF | N#CC[CH]CF + [NH2] | 372 |
| methylthio | CSCC(N)CC#N | CSC[CH]CC#N + [NH2] | 366 |
| methyl | CCC(N)CC#N | CC[CH]CC#N + [NH2] | 368 |
| bromo | N#CCC(N)CBr | N#CC[CH]CBr + [NH2] | 359 |
| ethynyl | C#CCC(N)CC#N | C#CC[CH]CC#N + [NH2] | 375 |
| acetyl | CC(=O)CC(N)CC#N | CC(=O)C[CH]CC#N + [NH2] | 368 |
| acetoxy | CC(=O)OCC(N)CC#N | CC(=O)OC[CH]CC#N + [NH2] | 371 |

### Hydrolysis of the C(=O)-N bond with O

| substituent | molecule | product | reaction enthalpy (kJ/mol) |
| --- | --- | --- | --- |
| 4-fluorophenyl | O=C(O)N(c1ccc(F)cc1)C1CO1 | Fc1ccc(NC2CO2)cc1 + O=C(O)O | 13 |
| 4-cyanophenyl | N#Cc1ccc(N(C(=O)O)C2CO2)cc1 | N#Cc1ccc(NC2CO2)cc1 + O=C(O)O | -3 |
| 2-thienyl | O=C(O)N(c1cccs1)C1CO1 | O=C(O)O + c1csc(NC2CO2)c1 | 16 |
| cyano | N#CN(C(=O)O)C1CO1 | N#CNC1CO1 + O=C(O)O | -4 |
| methoxy | CON(C(=O)O)C1CO1 | CONC1CO1 + O=C(O)O | 7 |
| H | O=C(O)NC1CO1 | NC1CO1 + O=C(O)O | 20 |
| acetoxy | CC(=O)ON(C(=O)O)C1CO1 | CC(=O)ONC1CO1 + O=C(O)O | -13 |